Bonds broken and formed (computed, gas phase, 298.15 K, bond dissociation enthalpies in kJ/mol, machine-learned potential, ±2 kJ/mol):

CC(=O)NN1CCCC1 + C → CC(=O)NN1CCC(C)C1 + [H][H]; broken C-H in CC(=O)NN1CCCC1 408.5, C-H in C 438.0; formed C-C in CC(=O)NN1CCC(C)C1 365.3, H-H in [H][H] 435.4; ΔH 846.5 - 800.7 = 45.8 kJ/mol